Geometry (computed, isolated molecules, Å, at the energy minimum)

**C[S@@](=O)C(O)(O)C[N+](=O)[O-], C3H7NO5S**

Rotational constants (GHz): 2.435, 0.750, 0.661

17
C3H7NO5S
H 2.43 1.08 0.17
H -1.25 1.66 -0.10
O -0.38 1.39 -0.42
O 0.28 0.13 1.37
S 1.23 -0.64 -0.95
H -1.75 -0.76 -1.12
C -1.34 -0.82 -0.11
O -2.79 0.78 0.73
C -0.15 0.12 0.06
H 3.27 0.44 -1.28
O -2.91 -1.22 1.56
O 1.76 -1.64 0.03
C 2.32 0.78 -0.87
H 1.90 1.58 -1.48
H 0.88 -0.64 1.46
H -1.08 -1.83 0.15
N -2.44 -0.39 0.81

**C[S@@](=O)C(O)(O)Cc1ccc([N+](=O)[O-])cc1, C9H11NO5S**

Rotational constants (GHz): 1.112, 0.244, 0.231

27
C9H11NO5S
H 2.92 -1.70 0.71
H 0.74 1.42 -0.50
H 1.21 3.03 0.12
H -2.63 2.30 2.05
H -0.35 2.81 -0.73
C -1.87 0.97 0.94
C 0.84 -1.17 0.96
N 3.01 -2.15 -1.90
H -2.79 1.96 -0.40
C 0.38 2.35 -0.08
O -2.19 1.21 -0.40
H 0.93 -1.01 2.03
C 0.62 -1.59 -1.78
H -1.41 -0.67 2.19
C -1.58 -0.51 1.13
H -2.48 -1.04 0.83
O 2.87 -2.31 -3.11
C 1.83 -1.75 -1.12
O -1.09 3.28 1.92
O -2.86 1.38 1.79
C -0.49 -1.20 -1.04
H -1.44 -1.06 -1.53
C 1.97 -1.55 0.24
O 4.06 -2.29 -1.30
S -0.38 2.02 1.50
C -0.39 -0.98 0.34
H 0.56 -1.76 -2.84

**C[S@@](=O)CC(O)(O)C(=O)O, C4H8O5S**

Rotational constants (GHz): 2.024, 0.826, 0.713

18
C4H8O5S
H 0.32 -0.62 -3.17
H -2.01 -0.91 2.11
H 1.69 0.51 -3.27
C -0.46 -0.60 1.08
H 0.65 -1.50 2.38
H -1.05 0.36 -0.78
C -0.62 0.74 1.86
S 1.28 -0.13 -1.05
O 1.70 1.18 -0.45
C 0.78 0.26 -2.73
O 0.20 1.72 1.60
H -0.71 -1.39 -0.87
O -1.56 -1.38 1.38
H 0.10 1.10 -2.71
C -0.39 -0.44 -0.44
O -1.48 0.80 2.71
H 0.83 1.52 0.86
O 0.74 -1.22 1.47

**C[S@@](=O)CC(O)(O)[C@H]1CO1, C5H10O4S**

Rotational constants (GHz): 2.664, 0.667, 0.614

20
C5H10O4S
S 1.77 0.35 -1.08
C -0.79 -0.30 -0.39
C -1.86 -0.42 0.68
H 0.49 0.97 0.82
C 0.56 0.06 0.23
H -2.98 0.73 2.19
H 4.08 0.38 -0.66
H 3.24 -0.73 0.46
O -1.10 0.75 -1.26
H -2.27 1.73 0.81
O 1.78 -0.90 -1.90
H 3.18 1.05 0.72
C 3.22 0.25 -0.02
H 0.04 -1.55 -1.59
H -2.00 0.59 -1.57
H -1.79 -1.31 1.29
O -3.17 -0.11 0.24
H 0.91 -0.77 0.85
C -2.54 0.76 1.20
O -0.76 -1.53 -1.03